**Bond lengths and angles, computed (gas phase, atoms numbered as in the SMILES, hydrogens last)**

CP(C)N1C[C@H](S(=O)(=O)c2cccnn2)CC[C@H]1O

bond: length (Å)
C1-P2: 1.838
P2-C3: 1.833
P2-N4: 1.697
N4-C5: 1.450
C5-C6: 1.530
C6-S7: 1.784
S7=O8: 1.438
S7=O9: 1.432
S7-C10: 1.790
C10:C11: 1.392
C11:C12: 1.377
C12:C13: 1.394
C13:N14: 1.332
N14:N15: 1.331
C6-C16: 1.532
C16-C17: 1.525
C17-C18: 1.520
C18-O19: 1.424
C18-N4: 1.441
N15:C10: 1.325

angle: value (degrees)
C1-P2-C3: 98.0
C1-P2-N4: 102.3
C3-P2-N4: 104.1
P2-N4-C5: 119.9
P2-N4-C18: 124.9
C5-N4-C18: 115.1
N4-C5-C6: 113.2
C5-C6-S7: 112.9
C5-C6-C16: 111.5
S7-C6-C16: 110.4
C6-S7-O8: 111.5
C6-S7-O9: 108.3
C6-S7-C10: 102.6
O8-S7-O9: 119.4

CP(C)N1C[C@H]([Si](C)(C)C)[C@H](Nc2nnon2)[C@H]1S(N)(=O)=O

bond: length (Å)
C1-P2: 1.834
P2-C3: 1.832
P2-N4: 1.710
N4-C5: 1.468
C5-C6: 1.547
C6-Si7: 1.889
Si7-C8: 1.872
Si7-C9: 1.869
Si7-C10: 1.865
C6-C11: 1.534
C11-N12: 1.459
N12-C13: 1.360
C13:N14: 1.385
N14:N15: 1.256
N15:O16: 1.372
O16:N17: 1.377
C11-C18: 1.536
C18-S19: 1.818
S19-N20: 1.639
S19=O21: 1.430
S19=O22: 1.433
C18-N4: 1.428
N17:C13: 1.303

angle: value (degrees)
C1-P2-C3: 98.3
C1-P2-N4: 100.3
C3-P2-N4: 103.4
P2-N4-C5: 127.1
P2-N4-C18: 121.3
C5-N4-C18: 110.6
N4-C5-C6: 104.8
C5-C6-Si7: 115.3
C5-C6-C11: 104.8
Si7-C6-C11: 117.7
C6-Si7-C8: 112.7
C6-Si7-C9: 105.8
C6-Si7-C10: 108.8
C8-Si7-C9: 108.6

CP(C)N1C[C@H]([Si](C)(C)C)[C@@H](Nc2nnon2)[C@H]1S(N)(=O)=O

bond: length (Å)
C1-P2: 1.829
P2-C3: 1.838
P2-N4: 1.711
N4-C5: 1.478
C5-C6: 1.527
C6-Si7: 1.890
Si7-C8: 1.863
Si7-C9: 1.869
Si7-C10: 1.869
C6-C11: 1.528
C11-N12: 1.445
N12-C13: 1.361
C13:N14: 1.382
N14:N15: 1.256
N15:O16: 1.375
O16:N17: 1.375
C11-C18: 1.549
C18-S19: 1.816
S19-N20: 1.629
S19=O21: 1.432
S19=O22: 1.428
C18-N4: 1.442
N17:C13: 1.302

angle: value (degrees)
C1-P2-C3: 98.7
C1-P2-N4: 100.0
C3-P2-N4: 104.6
P2-N4-C5: 123.4
P2-N4-C18: 117.8
C5-N4-C18: 110.8
N4-C5-C6: 105.4
C5-C6-Si7: 114.0
C5-C6-C11: 101.9
Si7-C6-C11: 115.5
C6-Si7-C8: 110.3
C6-Si7-C9: 108.6
C6-Si7-C10: 107.6
C8-Si7-C9: 110.3

CP(C)[N@]1C[C@@H]1C(=O)c1ccc(N)c(O)c1CO

bond: length (Å)
C1-P2: 1.824
P2-C3: 1.825
P2-N4: 1.746
N4-C5: 1.478
C5-C6: 1.469
C6-C7: 1.513
C7=O8: 1.215
C7-C9: 1.482
C9:C10: 1.396
C10:C11: 1.386
C11:C12: 1.393
C12-N13: 1.381
C12:C14: 1.403
C14-O15: 1.364
C14:C16: 1.391
C16-C17: 1.508
C17-O18: 1.436
C6-N4: 1.476
C16:C9: 1.407

angle: value (degrees)
C1-P2-C3: 100.0
C1-P2-N4: 98.4
C3-P2-N4: 96.5
P2-N4-C5: 115.9
P2-N4-C6: 119.3
C5-N4-C6: 59.7
N4-C5-C6: 60.1
C5-C6-C7: 118.0
C5-C6-N4: 60.3
C7-C6-N4: 118.5
C6-C7-O8: 120.7
C6-C7-C9: 115.5
O8-C7-C9: 123.7
C7-C9-C10: 119.5

CP(C)[N@]1C[C@H]1CC(=O)[C@@]12CCCC[C@H]1CCCC2

bond: length (Å)
C1-P2: 1.830
P2-C3: 1.828
P2-N4: 1.737
N4-C5: 1.475
C5-C6: 1.475
C6-C7: 1.509
C7-C8: 1.527
C8=O9: 1.213
C8-C10: 1.532
C10-C11: 1.541
C11-C12: 1.526
C12-C13: 1.525
C13-C14: 1.526
C14-C15: 1.527
C15-C16: 1.526
C16-C17: 1.525
C17-C18: 1.524
C18-C19: 1.527
C6-N4: 1.468
C15-C10: 1.545
C19-C10: 1.539

angle: value (degrees)
C1-P2-C3: 99.1
C1-P2-N4: 97.6
C3-P2-N4: 97.6
P2-N4-C5: 115.4
P2-N4-C6: 115.5
C5-N4-C6: 60.2
N4-C5-C6: 59.7
C5-C6-C7: 125.7
C5-C6-N4: 60.2
C7-C6-N4: 116.7
C6-C7-C8: 114.9
C7-C8-O9: 119.2
C7-C8-C10: 117.7
O9-C8-C10: 123.0

CP(C)N1C[C@H]2OC[C@H](O)C[C@@]2(O)CCS1

bond: length (Å)
C1-P2: 1.827
P2-C3: 1.835
P2-N4: 1.724
N4-C5: 1.461
C5-C6: 1.540
C6-O7: 1.428
O7-C8: 1.409
C8-C9: 1.516
C9-O10: 1.427
C9-C11: 1.518
C11-C12: 1.533
C12-O13: 1.424
C12-C14: 1.530
C14-C15: 1.526
C15-S16: 1.813
S16-N4: 1.689
C12-C6: 1.540

angle: value (degrees)
C1-P2-C3: 97.7
C1-P2-N4: 100.3
C3-P2-N4: 104.6
P2-N4-C5: 116.9
P2-N4-S16: 122.6
C5-N4-S16: 116.6
N4-C5-C6: 112.4
C5-C6-O7: 111.4
C5-C6-C12: 116.9
O7-C6-C12: 110.3
C6-O7-C8: 113.7
O7-C8-C9: 111.2
C8-C9-O10: 111.3
C8-C9-C11: 109.0